Effects of one substituent, calculated (gas phase):

Length of the C=O bond:

| substituent | molecule | length of the C=O bond (Å) |
| --- | --- | --- |
| cyanomethyl | CC(=O)NCC(=O)CC#N | 1.204 |
| methyl | CC(=O)CNC(C)=O | 1.212 |
| 4-chlorophenyl | CC(=O)NCC(=O)c1ccc(Cl)cc1 | 1.216 |
| dihydroxyboryl | CC(=O)NCC(=O)B(O)O | 1.221 |
| dimethylamino | CC(=O)NCC(=O)N(C)C | 1.225 |

| substituent | molecule | length of the C=O bond (Å) |
| --- | --- | --- |
| chloro | CS(=O)(=O)CNC(=O)NCCl | 1.214 |
| trifluoromethyl | CS(=O)(=O)CNC(=O)NCC(F)(F)F | 1.216 |
| vinyl | C=CCNC(=O)NCS(C)(=O)=O | 1.219 |
| isopropyl | CC(C)CNC(=O)NCS(C)(=O)=O | 1.219 |
| hydroxy | CS(=O)(=O)CNC(=O)NCO | 1.222 |

Length of the N:N bond:

| substituent | molecule | length of the N:N bond (Å) |
| --- | --- | --- |
| cyano | COc1ccc(C#N)nn1 | 1.334 |
| acetyl | COc1ccc(C(C)=O)nn1 | 1.339 |
| H | COc1cccnn1 | 1.344 |
| benzyl | COc1ccc(Cc2ccccc2)nn1 | 1.348 |
| tert-butyl | COc1ccc(C(C)(C)C)nn1 | 1.349 |